Conformers (computed, gas phase, atoms numbered as in the SMILES, hydrogens last, ±0.004 eV):

**Fc1ccc([C@@H](Br)CC[SiH3])cc1**

| conformer | shape | energy above the lowest (eV) |
| --- | --- | --- |
| 1 | C4-C5-C6-Br7 111°; C5-C6-C8-C9 61°; C6-C8-C9-Si10 178° | 0.000 |
| 2 | C4-C5-C6-Br7 117°; C5-C6-C8-C9 174°; C6-C8-C9-Si10 -178° | 0.015 |
| 3 | C4-C5-C6-Br7 114°; C5-C6-C8-C9 59°; C6-C8-C9-Si10 63° | 0.021 |
| 4 | C4-C5-C6-Br7 119°; C5-C6-C8-C9 175°; C6-C8-C9-Si10 -60° | 0.034 |
| 5 | C4-C5-C6-Br7 -40°; C5-C6-C8-C9 -60°; C6-C8-C9-Si10 -178° | 0.046 |

**CCn1cnc(C(F)F)n1**

| conformer | shape | energy above the lowest (eV) |
| --- | --- | --- |
| 1 | C1-C2-N3-C4 110°; N5-C6-C7-F8 55° | 0.000 |
| 2 | C1-C2-N3-C4 112°; N5-C6-C7-F8 115° | 0.012 |

17
CCn1cnc(C(F)F)n1 conformer 1, 0.000 eV
C 2.106 -1.351 -0.552
C 1.566 -0.775 0.742
N 0.216 -0.266 0.580
C -0.944 -0.744 1.060
N -1.960 -0.012 0.648
C -1.341 0.928 -0.106
C -2.043 2.024 -0.828
F -2.817 2.738 0.024
F -2.865 1.515 -1.780
N -0.025 0.819 -0.181
H 1.492 -2.185 -0.889
H 2.112 -0.589 -1.328
H 3.124 -1.707 -0.404
H 2.187 0.046 1.095
H 1.522 -1.529 1.526
H -0.997 -1.609 1.699
H -1.333 2.696 -1.305

17
CCn1cnc(C(F)F)n1 conformer 2, 0.012 eV
C 0.857 0.642 -2.322
C -0.537 0.446 -1.758
N -0.513 0.299 -0.314
C -0.973 1.128 0.636
N -0.726 0.638 1.838
C -0.094 -0.524 1.545
C 0.372 -1.450 2.617
F -0.301 -2.627 2.558
F 1.687 -1.740 2.467
N 0.062 -0.776 0.256
H 0.808 0.723 -3.406
H 1.309 1.550 -1.926
H 1.488 -0.203 -2.062
H -1.179 1.298 -1.973
H -1.004 -0.446 -2.170
H -1.472 2.055 0.412
H 0.217 -1.010 3.599

**O=[N+]([O-])[C@@H](Cl)CCCCl**

| conformer | shape | energy above the lowest (eV) |
| --- | --- | --- |
| 1 | O1-N2-C4-Cl5 -55°; N2-C4-C6-C7 56°; C4-C6-C7-C8 55°; C6-C7-C8-Cl9 55° | 0.000 |
| 2 | O1-N2-C4-Cl5 -65°; N2-C4-C6-C7 59°; C4-C6-C7-C8 179°; C6-C7-C8-Cl9 -64° | 0.016 |
| 3 | O1-N2-C4-Cl5 131°; N2-C4-C6-C7 -180°; C4-C6-C7-C8 -53°; C6-C7-C8-Cl9 -56° | 0.035 |
| 4 | O1-N2-C4-Cl5 132°; N2-C4-C6-C7 173°; C4-C6-C7-C8 179°; C6-C7-C8-Cl9 64° | 0.040 |
| 5 | O1-N2-C4-Cl5 114°; N2-C4-C6-C7 61°; C4-C6-C7-C8 -179°; C6-C7-C8-Cl9 -179° | 0.061 |

16
O=[N+]([O-])[C@@H](Cl)CCCCl conformer 1, 0.000 eV
O 2.004 -1.894 -0.262
N 1.781 -0.801 0.218
O 1.940 -0.481 1.387
C 1.171 0.257 -0.675
Cl 2.175 0.449 -2.105
C -0.239 -0.164 -1.035
C -1.124 -0.439 0.177
C -1.224 0.701 1.173
Cl -1.771 2.215 0.389
H 1.218 1.173 -0.100
H -0.660 0.642 -1.634
H -0.176 -1.053 -1.660
H -0.755 -1.313 0.722
H -2.120 -0.689 -0.186
H -0.270 0.921 1.643
H -1.950 0.475 1.947

16
O=[N+]([O-])[C@@H](Cl)CCCCl conformer 2, 0.016 eV
O -0.980 -2.090 -1.383
N -0.642 -1.029 -1.872
O 0.084 -0.880 -2.842
C -1.115 0.237 -1.191
Cl -2.870 0.303 -1.320
C -0.653 0.236 0.247
C 0.864 0.144 0.355
C 1.344 0.162 1.791
Cl 0.964 1.715 2.593
H -0.696 1.042 -1.783
H -1.010 1.159 0.702
H -1.130 -0.600 0.758
H 1.216 -0.790 -0.090
H 1.334 0.963 -0.192
H 2.421 0.045 1.846
H 0.868 -0.617 2.381

16
O=[N+]([O-])[C@@H](Cl)CCCCl conformer 3, 0.035 eV
O 0.232 2.640 -1.743
N -0.248 2.396 -0.648
O -1.123 3.025 -0.087
C 0.269 1.144 0.025
Cl 0.720 1.531 1.684
C -0.816 0.090 -0.055
C -0.428 -1.231 0.598
C 0.879 -1.823 0.111
Cl 0.882 -2.058 -1.662
H 1.165 0.886 -0.526
H -1.711 0.489 0.420
H -1.029 -0.066 -1.113
H -1.233 -1.944 0.425
H -0.340 -1.095 1.677
H 1.728 -1.184 0.341
H 1.051 -2.799 0.553

16
O=[N+]([O-])[C@@H](Cl)CCCCl conformer 4, 0.040 eV
O 2.640 1.769 -1.182
N 2.133 1.559 -0.091
O 2.036 2.352 0.823
C 1.512 0.192 0.085
Cl 2.065 -0.493 1.610
C 0.008 0.345 0.025
C -0.703 -0.999 0.032
C -2.209 -0.859 -0.005
Cl -2.765 -0.089 -1.520
H 1.913 -0.404 -0.726
H -0.309 0.958 0.870
H -0.232 0.884 -0.894
H -0.445 -1.547 0.940
H -0.376 -1.601 -0.818
H -2.573 -0.238 0.809
H -2.695 -1.829 0.041